Computed reaction enthalpies from bond strengths (gas phase, 298.15 K, bond dissociation enthalpies in kJ/mol, ±2 kJ/mol)

CCCNC(=O)COC(C)=O + O (water) → CC(=O)O (acetic acid) + CCCNC(=O)CO
Broken: C-O in CCCNC(=O)COC(C)=O 409, O-H in O (water) 496
Formed: C-O in CC(=O)O (acetic acid) 457, O-H in CCCNC(=O)CO 441
ΔH = 905 - 898 = 7 kJ/mol